Conformers, calculated (isolated molecules, atoms numbered as in the SMILES, hydrogens last, ±0.1 kcal/mol):

**CC(=O)Nc1ccc(C2CC2)c(F)c1**

{"conformer": "1", "shape": "C1-C2-N4-C5 -178°; C2-N4-C5-C6 179°; C7-C8-C9-C10 -33°", "delta_e_kcal_per_mol": 0.00}
{"conformer": "2", "shape": "C1-C2-N4-C5 178°; C2-N4-C5-C6 2°; C7-C8-C9-C10 -35°", "delta_e_kcal_per_mol": 0.17}
{"conformer": "3", "shape": "C1-C2-N4-C5 -178°; C2-N4-C5-C6 1°; C7-C8-C9-C10 97°", "delta_e_kcal_per_mol": 0.58}
{"conformer": "4", "shape": "C1-C2-N4-C5 4°; C2-N4-C5-C6 134°; C7-C8-C9-C10 100°", "delta_e_kcal_per_mol": 2.99}
{"conformer": "5", "shape": "C1-C2-N4-C5 -1°; C2-N4-C5-C6 1°; C7-C8-C9-C10 -34°", "delta_e_kcal_per_mol": 3.91}

**CC(=O)Nc1ccc(CN)c(C#N)c1**

{"conformer": "1", "shape": "C1-C2-N4-C5 176°; C2-N4-C5-C6 -2°; C7-C8-C9-N10 107°; C8-C9-N10-H23 67°", "delta_e_kcal_per_mol": 0.00}
{"conformer": "2", "shape": "C1-C2-N4-C5 178°; C2-N4-C5-C6 180°; C7-C8-C9-N10 20°; C8-C9-N10-H23 -171°", "delta_e_kcal_per_mol": 0.40}
{"conformer": "3", "shape": "C1-C2-N4-C5 -180°; C2-N4-C5-C6 -1°; C7-C8-C9-N10 85°; C8-C9-N10-H23 -178°", "delta_e_kcal_per_mol": 0.91}
{"conformer": "4", "shape": "C1-C2-N4-C5 178°; C2-N4-C5-C6 -178°; C7-C8-C9-N10 0°; C8-C9-N10-H23 -60°", "delta_e_kcal_per_mol": 1.42}
{"conformer": "5", "shape": "C1-C2-N4-C5 -177°; C2-N4-C5-C6 176°; C7-C8-C9-N10 101°; C8-C9-N10-H23 -69°", "delta_e_kcal_per_mol": 1.85}

**CC(=O)Nc1ccc(N(C)C)cc1NC(C)=O**

{"conformer": "1", "shape": "C1-C2-N4-C5 173°; C2-N4-C5-C6 -132°; C7-C8-N9-C10 -17°; C12-C13-N14-C15 -26°; C13-N14-C15-C16 174°; hydrogen bond N14-H···O3 1.83 Å", "delta_e_kcal_per_mol": 0.00}
{"conformer": "2", "shape": "C1-C2-N4-C5 -172°; C2-N4-C5-C6 131°; C7-C8-N9-C10 -177°; C12-C13-N14-C15 28°; C13-N14-C15-C16 -176°; hydrogen bond N14-H···O3 1.84 Å", "delta_e_kcal_per_mol": 0.28}
{"conformer": "3", "shape": "C1-C2-N4-C5 178°; C2-N4-C5-C6 -36°; C7-C8-N9-C10 -164°; C12-C13-N14-C15 -131°; C13-N14-C15-C16 175°; hydrogen bond N4-H···O17 1.86 Å", "delta_e_kcal_per_mol": 1.12}
{"conformer": "4", "shape": "C1-C2-N4-C5 11°; C2-N4-C5-C6 87°; C7-C8-N9-C10 16°; C12-C13-N14-C15 -5°; C13-N14-C15-C16 -177°", "delta_e_kcal_per_mol": 1.48}
{"conformer": "5", "shape": "C1-C2-N4-C5 11°; C2-N4-C5-C6 84°; C7-C8-N9-C10 -167°; C12-C13-N14-C15 -2°; C13-N14-C15-C16 -178°", "delta_e_kcal_per_mol": 1.49}